# Bond strengths of Oc1nc2ccc(Cc3ccccc3)cc2[nH]1, computed (isolated molecules, 298.15 K, from a machine-learned potential, ±3 kJ/mol)

bond	radicals formed	bond dissociation enthalpy (kJ/mol)
O-H	[O]c1nc2ccc(Cc3ccccc3)cc2[nH]1 + [H]	334
C-H	Oc1nc2ccc([CH]c3ccccc3)cc2[nH]1 + [H]	345
C-C	[CH2]c1ccc2nc(O)[nH]c2c1 + [c]1ccccc1	377
C-C	Oc1nc2cc[c]cc2[nH]1 + [CH2]c1ccccc1	381
N-H	OC1=Nc2ccc(Cc3ccccc3)cc2[N]1 + [H]	387
C-H	Oc1nc2ccc(Cc3c[c]ccc3)cc2[nH]1 + [H]	470
C-H	Oc1nc2ccc(Cc3[c]cccc3)cc2[nH]1 + [H]	471
C-H	Oc1nc2ccc(Cc3cc[c]cc3)cc2[nH]1 + [H]	472
C-H	Oc1nc2c[c]c(Cc3ccccc3)cc2[nH]1 + [H]	473
C-H	Oc1nc2ccc(Cc3ccccc3)[c]c2[nH]1 + [H]	476
C-H	Oc1nc2[c]cc(Cc3ccccc3)cc2[nH]1 + [H]	478
C-O	[OH] + [c]1nc2ccc(Cc3ccccc3)cc2[nH]1	504